# Computed conformers (gas phase, atoms numbered as in the SMILES, hydrogens last, from a machine-learned potential, ±0.4 kJ/mol)

## C[S@@](=O)/C=C/[C@@H]1C[C@@H]1c1ccccc1

conformer	shape	ΔE (kJ/mol)
1	C1-S2-C4-C5 -115°; C4-C5-C6-C7 3°; C7-C8-C9-C10 30°	0.0
2	C1-S2-C4-C5 -119°; C4-C5-C6-C7 -146°; C7-C8-C9-C10 -148°	2.1
3	C1-S2-C4-C5 119°; C4-C5-C6-C7 -149°; C7-C8-C9-C10 32°	5.5

## C[S@@](=O)/C=C/[C@H]1C[C@H]1c1ccccc1

conformer	shape	ΔE (kJ/mol)
1	C1-S2-C4-C5 -114°; C4-C5-C6-C7 148°; C7-C8-C9-C10 146°	0.0
2	C1-S2-C4-C5 -115°; C4-C5-C6-C7 148°; C7-C8-C9-C10 149°	0.0
3	C1-S2-C4-C5 -117°; C4-C5-C6-C7 147°; C7-C8-C9-C10 144°	0.0
4	C1-S2-C4-C5 122°; C4-C5-C6-C7 145°; C7-C8-C9-C10 -35°	3.5

## C[S@@](=O)/C=C/[C@@H]1C[C@H]1c1cccs1

conformer	shape	ΔE (kJ/mol)
1	C1-S2-C4-C5 -117°; C4-C5-C6-C7 -148°; C7-C8-C9-C10 -28°	0.0
2	C1-S2-C4-C5 -117°; C4-C5-C6-C7 -146°; C7-C8-C9-C10 120°	1.8
3	C1-S2-C4-C5 -118°; C4-C5-C6-C7 87°; C7-C8-C9-C10 -20°	7.4
4	C1-S2-C4-C5 125°; C4-C5-C6-C7 0°; C7-C8-C9-C10 129°	13.5